Conformers of CS(=O)(=O)OCCc1ccc(F)cc1, calculated (isolated molecules, atoms numbered as in the SMILES, hydrogens last, from a machine-learned potential, ±0.1 kcal/mol):

conformer,shape,relative energy (kcal/mol)
1,C1-S2-O5-C6 -84°; S2-O5-C6-C7 141°; O5-C6-C7-C8 -64°; C6-C7-C8-C9 95°,0.00
2,C1-S2-O5-C6 161°; S2-O5-C6-C7 80°; O5-C6-C7-C8 60°; C6-C7-C8-C9 84°,0.39
3,C1-S2-O5-C6 150°; S2-O5-C6-C7 78°; O5-C6-C7-C8 63°; C6-C7-C8-C9 -91°,0.40
4,C1-S2-O5-C6 -88°; S2-O5-C6-C7 -95°; O5-C6-C7-C8 180°; C6-C7-C8-C9 -86°,0.92
5,C1-S2-O5-C6 -180°; S2-O5-C6-C7 180°; O5-C6-C7-C8 -180°; C6-C7-C8-C9 -89°,1.16